**Computed geometry (isolated molecules, Å, at the energy minimum)**

CC(C)(C)c1nncc(NC(=O)O)c1F, C9H12FN3O2

27
CC(C)(C)c1nncc(NC(=O)O)c1F C9H12FN3O2
N -1.675 0.827 -0.368
H 1.093 0.168 2.416
H 0.764 -5.140 -2.998
C 0.087 1.629 1.131
O -0.949 -3.621 -2.923
C -0.464 0.606 0.150
H -0.577 0.527 2.880
C -0.914 2.763 1.331
C -0.294 -1.439 -1.117
C -1.568 -1.120 -1.605
H 2.163 1.460 0.457
H 1.765 2.973 1.269
H -2.071 -1.763 -2.307
H 1.359 -2.649 -1.016
C 0.084 -3.550 -2.312
H -1.130 3.273 0.395
F 1.463 -0.805 0.269
C 0.344 0.955 2.484
N 0.456 -2.559 -1.449
H -1.856 2.398 1.732
N -2.217 -0.025 -1.232
H 0.702 1.701 3.194
O 1.072 -4.466 -2.382
H -0.486 3.481 2.033
H 1.217 2.695 -0.385
C 1.391 2.217 0.579
C 0.238 -0.535 -0.223

Rotational constants (GHz): 1.355, 0.341, 0.290

CC(C)(C)c1nnccc1C(=O)Nc1[nH]cc(C(N)=O)c1[N+](=O)[O-], C14H16N6O4

40
CC(C)(C)c1nnccc1C(=O)Nc1[nH]cc(C(N)=O)c1[N+](=O)[O-] C14H16N6O4
C -0.480 -0.192 2.017
C 0.795 -3.239 1.960
H 1.564 -2.493 1.771
O 2.940 3.225 -4.660
H -0.096 4.037 -4.411
C -0.934 0.846 2.806
N -2.151 -0.702 4.148
H -0.627 1.867 2.619
N -0.994 2.789 -2.194
H -0.960 1.264 -0.014
N 0.831 4.010 -4.798
C -0.941 -1.493 2.316
O -1.790 2.440 -1.312
C 2.496 1.816 -2.391
C 1.804 3.288 -4.216
C 0.509 0.148 0.948
H -0.509 -3.427 -0.515
H -1.533 -2.010 -0.304
H 1.046 -4.147 1.411
H 3.511 1.726 -2.732
N 0.013 0.987 -0.009
C -1.614 -3.850 1.800
O 1.668 -0.234 0.961
O -1.328 3.523 -3.118
C -0.590 -2.747 1.520
N 2.043 1.190 -1.261
H -1.349 -4.725 1.206
C 1.481 2.532 -2.964
C 0.740 1.477 -1.072
H 2.545 0.591 -0.622
N -1.747 -1.696 3.361
C -1.774 0.538 3.869
H -2.619 -3.534 1.523
H 0.789 -3.475 3.024
C 0.335 2.315 -2.111
H -1.629 -4.125 2.849
C -0.598 -2.476 0.010
H -2.153 1.302 4.533
H 0.235 -1.858 -0.316
H 1.071 4.511 -5.633

Rotational constants (GHz): 0.514, 0.119, 0.110

CC(C)(C)c1nnccc1[C@@H](F)NC(F)F, C10H14F3N3

30
CC(C)(C)c1nnccc1[C@@H](F)NC(F)F C10H14F3N3
C 0.482 -0.842 0.674
C 2.464 -0.950 -0.646
H -1.836 1.509 1.799
H -1.942 -0.630 -0.608
H -1.148 1.605 0.195
C 2.705 -2.174 -0.040
H -1.942 -2.009 0.509
F 0.180 2.235 -3.777
H -0.101 1.726 1.633
C -1.985 -0.923 0.440
H 3.586 -2.757 -0.270
C 1.024 1.020 -1.063
H 0.053 0.004 -2.556
H 3.155 -0.548 -1.370
N -0.045 0.821 -1.968
H -0.157 -0.302 3.307
N 1.874 -2.715 0.841
C 1.315 -0.259 -0.310
H -0.956 -1.794 2.820
N 0.787 -2.040 1.190
H -0.538 2.822 -2.017
F 2.190 1.417 -1.729
H -1.912 -0.326 3.097
H 0.788 1.848 -0.403
H -2.939 -0.588 0.849
C -0.971 1.229 1.199
C -0.970 -0.715 2.709
F -1.791 1.687 -3.086
C -0.535 1.942 -2.658
C -0.836 -0.295 1.239

Rotational constants (GHz): 0.737, 0.384, 0.289

CC(C)(C)c1nnn(CN(CNC#N)c2c[nH]nn2)c1F, C11H16FN9

37
CC(C)(C)c1nnn(CN(CNC#N)c2c[nH]nn2)c1F C11H16FN9
N 3.635 0.084 -2.843
C -1.162 1.697 2.274
H -2.712 3.719 1.307
N 0.952 -1.703 3.435
N 4.378 -0.286 -1.807
H -1.295 3.565 0.255
N 1.507 -2.152 -1.169
C 1.370 -1.550 2.363
H -0.193 2.137 2.040
H -3.321 0.068 1.763
H -3.895 1.683 2.181
C -3.425 1.090 1.396
H -4.086 1.081 0.529
C -1.417 0.850 -0.031
H 0.114 -1.991 -2.692
C 1.748 -2.528 0.201
H 2.645 -0.842 1.019
C 0.151 -1.995 -1.605
C 2.411 -0.494 -2.837
N -1.026 1.308 -1.256
N -0.476 0.348 -1.948
N 1.781 -1.362 1.101
H 4.006 0.748 -3.499
F -1.238 -1.417 0.907
H 1.646 -0.260 -3.551
H -0.997 0.688 2.654
H 2.694 -3.063 0.249
H -1.625 2.286 3.066
C -2.063 1.691 1.034
H -0.435 -2.830 -1.229
C 2.452 -1.282 -1.710
N 3.656 -1.121 -1.104
H -2.889 3.139 -0.357
C -1.078 -0.475 -0.005
N -0.505 -0.766 -1.185
H 0.942 -3.179 0.530
C -2.250 3.116 0.524

Rotational constants (GHz): 0.483, 0.236, 0.197

CC(C)(C)c1nnnc([C@@](N)(/C=N\O)OCCO)c1O, C11H19N5O4

39
CC(C)(C)c1nnnc([C@@](N)(/C=N\O)OCCO)c1O C11H19N5O4
H -0.681 -2.936 3.018
H -0.823 1.466 -4.002
H 1.933 0.504 -3.832
H -1.811 0.339 -1.341
C 0.349 0.156 0.500
O 0.472 1.351 1.081
H -0.271 -0.058 -3.288
C 0.299 -0.432 3.543
H -0.107 -0.374 4.553
C -0.269 -0.917 1.163
H -2.740 -0.016 1.924
O 0.294 1.699 -2.312
H -2.710 -0.806 -3.063
C -0.657 0.937 -3.064
O 3.668 -0.304 -1.267
N 2.046 1.985 -0.931
H -2.336 0.324 3.607
H 1.034 1.895 0.472
H 4.482 -0.812 -1.279
H 2.981 1.654 -0.719
H -2.238 -2.454 2.362
C -0.826 -0.811 2.572
N 0.027 -2.280 -0.701
H 0.743 0.528 3.294
H -1.816 -2.024 4.028
C -1.969 0.823 -2.308
O -2.926 0.128 -3.085
C 2.232 0.380 -2.800
C -1.426 -2.143 3.016
C -1.928 0.257 2.599
H -1.549 1.236 2.314
C 0.787 -0.110 -0.795
N -0.407 -2.086 0.535
H 2.116 2.817 -1.504
H 1.081 -1.193 3.538
C 1.344 0.967 -1.713
N 0.618 -1.308 -1.358
N 3.354 -0.197 -2.633
H -2.372 1.816 -2.123

Rotational constants (GHz): 0.457, 0.274, 0.225

CC(C)(C)c1nnnc2ccc(/C=C/c3nnno3)cc12, C14H14N6O

35
CC(C)(C)c1nnnc2ccc(/C=C/c3nnno3)cc12 C14H14N6O
C -1.907 1.618 -3.547
C 0.716 -0.682 2.471
N 0.245 0.087 -3.585
C 0.568 -0.308 -1.262
H -0.142 -0.052 2.676
C -1.045 2.416 -1.373
C 2.189 -1.604 0.642
C -0.153 0.285 -2.347
H 2.210 -1.892 3.398
H -1.939 3.031 -1.270
H -2.746 -0.533 -2.100
C 1.072 -0.834 1.063
C 0.285 -0.202 0.121
H -2.778 2.255 -3.388
H -0.290 3.004 -1.894
H -0.556 0.379 0.464
H 3.329 -2.300 -1.037
H -3.412 0.971 -1.464
N -0.186 -0.335 6.595
O -0.110 -0.274 5.169
H -1.152 2.183 -4.089
C -1.391 1.159 -2.183
N 0.741 -1.076 6.978
C 0.930 -1.043 4.876
H 2.811 -2.099 1.374
C 1.677 -1.076 -1.648
N 2.031 -1.237 -2.958
H -2.197 0.774 -4.169
C 2.486 -1.722 -0.685
N 1.491 -1.560 5.932
H -2.275 0.034 -0.501
C 1.350 -1.249 3.509
H -0.671 2.201 -0.375
N 1.337 -0.675 -3.879
C -2.514 0.355 -1.512

Rotational constants (GHz): 0.655, 0.135, 0.115